Tautomeric equilibria, calculated (gas phase, 298.15 K, from a machine-learned potential, ±0.6 kcal/mol):

{"tautomer_a": "O=C(O)c1cccc(C(=O)CCl)c1", "tautomer_b": "O=C(O)c1cccc(C(O)=CCl)c1", "delta_h_a_to_b_kcal_per_mol": 5.9, "delta_g_a_to_b_kcal_per_mol": 6.1}